Calculated tautomeric equilibria (isolated molecules, 298.15 K, ±2 kJ/mol):

tautomer A: tautomer B | ΔH (A to B) (kJ/mol) | ΔG (A to B) (kJ/mol) | B at equilibrium (%)
- CC(O)=CC1C=CC(C)C=C1: CC(=O)CC1C=CC(C)C=C1 | -42 | -44 | >99
- C=C(O)CC1C=CC(C)C=C1: CC(=O)CC1C=CC(C)C=C1 | -49 | -52 | >99